Computed isomers (gas phase, 298.15 K, ±0.03 eV)

C13H15F3N4O2:

isomer	enthalpy above the lowest of these (eV)
O=C([C@H]([C@H]1O[C@H]2N[C@H]3CCC[C@@H]3[C@@H]12)C(F)(F)F)n1ccnn1	1.519
NCc1c(COc2ncn[nH]2)ccc(C(F)(F)F)c1CCO	0.000

C8H9F3S:

isomer	enthalpy above the lowest of these (eV)
C=CC(C=C)S/C=C/C(F)(F)F	1.877
CS/C=C/C=C/C=C/C(F)(F)F	1.375
CC(C)c1ccc(C(F)(F)F)s1	0.033
CC(C)c1cscc1C(F)(F)F	0.000